# Conformers, computed (isolated molecules, atoms numbered as in the SMILES, hydrogens last, machine-learned potential, ±0.1 kcal/mol)

## CN[C@H]([N+](=O)[O-])[C@](C)(c1snnc1[Si](C)(C)C)[C@@H](C(C)=O)C(F)F

conformer: shape | energy above the lowest (kcal/mol)
- 1: C1-N2-C3-N4 -64°; N2-C3-N4-O5 -37°; N2-C3-C7-C8 50°; C3-C7-C9-S10 122°; N12-C13-Si14-C15 161° | 0.00
- 2: C1-N2-C3-N4 -67°; N2-C3-N4-O5 -41°; N2-C3-C7-C8 50°; C3-C7-C9-S10 118°; N12-C13-Si14-C15 174° | 0.12
- 3: C1-N2-C3-N4 -61°; N2-C3-N4-O5 -55°; N2-C3-C7-C8 -53°; C3-C7-C9-S10 -93°; N12-C13-Si14-C15 -112° | 3.03
- 4: C1-N2-C3-N4 -63°; N2-C3-N4-O5 -51°; N2-C3-C7-C8 48°; C3-C7-C9-S10 -2°; N12-C13-Si14-C15 -28° | 3.15
- 5: C1-N2-C3-N4 -66°; N2-C3-N4-O5 150°; N2-C3-C7-C8 -60°; C3-C7-C9-S10 -106°; N12-C13-Si14-C15 18° | 5.09

## OC(O)Cc1ccncc1

- 1: H11-O1-C2-O3 -52°; O1-C2-O3-H13 -66°; O1-C2-C4-C5 67°; C2-C4-C5-C6 -84° | 0.00
- 2: H11-O1-C2-O3 -62°; O1-C2-O3-H13 -59°; O1-C2-C4-C5 -68°; C2-C4-C5-C6 -102° | 0.97
- 3: H11-O1-C2-O3 -57°; O1-C2-O3-H13 -59°; O1-C2-C4-C5 -174°; C2-C4-C5-C6 -93° | 1.47
- 4: H11-O1-C2-O3 71°; O1-C2-O3-H13 -71°; O1-C2-C4-C5 64°; C2-C4-C5-C6 -89° | 2.24
- 5: H11-O1-C2-O3 -48°; O1-C2-O3-H13 167°; O1-C2-C4-C5 -179°; C2-C4-C5-C6 -87° | 2.43

## C[C@H]1CNC[C@@]1(F)CN

- 1: C5-C6-C8-N9 180°; C6-C8-N9-H21 61° | 0.00
- 2: C5-C6-C8-N9 -177°; C6-C8-N9-H21 -62° | 0.34
- 3: C5-C6-C8-N9 -60°; C6-C8-N9-H21 -52° | 0.71
- 4: C5-C6-C8-N9 -56°; C6-C8-N9-H21 180° | 0.84
- 5: C5-C6-C8-N9 -58°; C6-C8-N9-H21 64° | 1.70

## O/C=C/C=C/c1ccncc1

- 1: H12-O1-C2-C3 0°; C2-C3-C4-C5 179°; C4-C5-C6-C7 176° | 0.00
- 2: H12-O1-C2-C3 180°; C2-C3-C4-C5 -179°; C4-C5-C6-C7 4° | 0.91
- 3: H12-O1-C2-C3 -3°; C2-C3-C4-C5 -34°; C4-C5-C6-C7 167° | 3.20
- 4: H12-O1-C2-C3 173°; C2-C3-C4-C5 -34°; C4-C5-C6-C7 167° | 4.11